# Calculated geometry (isolated molecules, Å, at the energy minimum)

## O=C(OCNC(=O)[C@@]12CCC[C@H]1SCN2)n1ccnn1, C11H15N5O3S

35
O=C(OCNC(=O)[C@@]12CCC[C@H]1SCN2)n1ccnn1 C11H15N5O3S
O 3.1568 0.3038 -2.7562
C 2.0142 -0.0612 -2.7475
O 1.0229 0.4122 -2.0228
C 1.4112 1.4388 -1.0630
N 0.3632 1.5627 -0.1292
C 0.2401 0.6235 0.8635
O 1.1131 -0.1854 1.0979
C -1.1281 0.6324 1.5563
C -1.8541 -0.6481 1.1333
C -1.2490 -1.7267 2.0785
C -0.5773 -0.9836 3.2763
C -1.0762 0.4333 3.0673
S -0.3162 1.9439 3.6823
C -1.1304 2.8767 2.2799
N -1.7626 1.9301 1.3490
N 1.5705 -1.1155 -3.5771
C 2.3471 -1.8204 -4.4435
C 1.4892 -2.7221 -4.9945
N 0.2433 -2.5344 -4.4513
N 0.2879 -1.5692 -3.5970
H 1.5642 2.3663 -1.6057
H 2.3218 1.1169 -0.5699
H -0.4714 2.0817 -0.3540
H -2.9222 -0.5192 1.3201
H -1.7222 -0.8924 0.0807
H -2.0276 -2.4073 2.4170
H -0.5037 -2.3131 1.5481
H -0.8917 -1.3844 4.2373
H 0.5032 -1.0390 3.2015
H -2.1250 0.4533 3.3831
H -1.8725 3.5708 2.6635
H -0.3393 3.4313 1.7821
H -2.7422 1.8381 1.5865
H 3.3923 -1.6099 -4.5636
H 1.6707 -3.4840 -5.7290

Rotational constants (GHz): 0.712, 0.154, 0.141

## NN[C@@]1(OCC2CCCCCC2)CCc2ncccc2C1, C17H27N3O

48
NN[C@@]1(OCC2CCCCCC2)CCc2ncccc2C1 C17H27N3O
N 0.8421 0.9208 -3.6338
N -0.0856 1.7858 -2.9854
C 0.0022 1.8025 -1.5410
O 0.1269 0.4959 -0.9736
C -0.9682 -0.3867 -1.1473
C -0.6080 -1.7156 -0.5027
C -0.3997 -1.5377 1.0045
C -0.4132 -2.8595 1.7746
C 0.9432 -3.5560 1.8995
C 1.8242 -3.5070 0.6495
C 1.0830 -3.6779 -0.6781
C 0.5615 -2.3591 -1.2466
C 1.2524 2.5318 -1.0745
C 1.3749 2.4891 0.4444
C 0.0718 2.7038 1.1670
N 0.1651 2.8575 2.4938
C -0.9593 3.0030 3.1934
C -2.2241 2.9957 2.6194
C -2.3143 2.8366 1.2453
C -1.1543 2.6953 0.4912
C -1.2156 2.5433 -1.0046
H 1.1112 0.1762 -2.9965
H 1.6701 1.4600 -3.8433
H -1.0099 1.4922 -3.2721
H -1.1820 -0.5278 -2.2142
H -1.8636 0.0176 -0.6641
H -1.4867 -2.3597 -0.6323
H -1.2079 -0.9016 1.3756
H 0.5253 -0.9875 1.1930
H -0.8008 -2.6915 2.7807
H -1.1264 -3.5315 1.2898
H 0.7684 -4.5986 2.1747
H 1.4994 -3.1121 2.7279
H 2.3595 -2.5546 0.6158
H 2.5912 -4.2773 0.7449
H 1.7699 -4.1041 -1.4113
H 0.2667 -4.3985 -0.5702
H 0.2545 -2.5114 -2.2855
H 1.3923 -1.6483 -1.2653
H 2.1312 2.0747 -1.5294
H 1.1870 3.5584 -1.4365
H 1.7570 1.5161 0.7561
H 2.0895 3.2328 0.7964
H -0.8406 3.1280 4.2622
H -3.1058 3.1088 3.2329
H -3.2798 2.8199 0.7548
H -1.2357 3.5223 -1.4875
H -2.1388 2.0360 -1.2915

Rotational constants (GHz): 0.401, 0.236, 0.177